**Proton affinities (computed, gas phase, 298.15 K, from a machine-learned potential, ±0.02 eV)**

C=CC(C=C)S(C)=O

ion formed	atom	proton affinity (eV)
C=CC(C=C)S(C)=[OH+]	O	9.344

C=CC(CC#N)S(C)=O

ion formed	atom	proton affinity (eV)
C=CC(CC#N)S(C)=[OH+]	O	9.140